Computed bond lengths and angles of CO[N@]1C[C@@H]1NC(C)=O (gas phase, atoms numbered as in the SMILES, hydrogens last)

bond	length (Å)
C1-O2	1.419
O2-N3	1.431
N3-C4	1.470
C4-C5	1.470
C5-N6	1.410
N6-C7	1.370
C7-C8	1.508
C7=O9	1.215
C5-N3	1.505

angle	value (degrees)
C1-O2-N3	106.4
O2-N3-C4	106.7
O2-N3-C5	109.0
C4-N3-C5	59.2
N3-C4-C5	61.6
C4-C5-N6	119.5
C4-C5-N3	59.2
N6-C5-N3	120.0
C5-N6-C7	120.7
N6-C7-C8	114.9
N6-C7-O9	122.2
C8-C7-O9	122.9